# Effects of one substituent (calculated, gas phase, 298.15 K, from a machine-learned potential, ±3 kJ/mol)

## Addition of hydrogen cyanide to the carbonyl group with C#N

substituent       molecule                  product                       reaction enthalpy (kJ/mol)
trifluoromethoxy  CC(=O)OCC(CC=O)OC(F)(F)F  CC(=O)OCC(CC(O)C#N)OC(F)(F)F  -54
dihydroxyboryl    CC(=O)OCC(CC=O)B(O)O      CC(=O)OCC(CC(O)C#N)B(O)O      -57
2-thienyl         CC(=O)OCC(CC=O)c1cccs1    CC(=O)OCC(CC(O)C#N)c1cccs1    -55
acetamido         CC(=O)NC(CC=O)COC(C)=O    CC(=O)NC(COC(C)=O)CC(O)C#N    -46
H                 CC(=O)OCCCC=O             CC(=O)OCCCC(O)C#N             -57
methoxy           COC(CC=O)COC(C)=O         COC(COC(C)=O)CC(O)C#N         -49
phenoxy           CC(=O)OCC(CC=O)Oc1ccccc1  CC(=O)OCC(CC(O)C#N)Oc1ccccc1  -65

## Addition of water to the C≡N bond with O

substituent       molecule                   product                       reaction enthalpy (kJ/mol)
acetamido         CC(=O)NCC(O)(C#N)C(N)=O    CC(=O)NCC(O)(C(N)=O)C(N)=O    -100
trifluoromethoxy  N#CC(O)(COC(F)(F)F)C(N)=O  NC(=O)C(O)(COC(F)(F)F)C(N)=O  -121
acetyl            CC(=O)CC(O)(C#N)C(N)=O     CC(=O)CC(O)(C(N)=O)C(N)=O     -105
benzyl            N#CC(O)(CCc1ccccc1)C(N)=O  NC(=O)C(O)(CCc1ccccc1)C(N)=O  -120
H                 CC(O)(C#N)C(N)=O           CC(O)(C(N)=O)C(N)=O           -120
methyl            CCC(O)(C#N)C(N)=O          CCC(O)(C(N)=O)C(N)=O          -119

## Bond dissociation enthalpy

substituent      molecule         product                   bond dissociation enthalpy (kJ/mol)
formyl           N#CCC#CCC=O      N#CCC#C[CH]C=O + [H]      349
amino            N#CCC#CCN        N#CCC#C[CH]N + [H]        341
ethyl            CCCC#CCC#N       CC[CH]C#CCC#N + [H]       375
carbamoyl        N#CCC#CCC(N)=O   N#CCC#C[CH]C(N)=O + [H]   364
acetoxy          CC(=O)OCC#CCC#N  CC(=O)O[CH]C#CCC#N + [H]  367
vinyl            C=CCC#CCC#N      C=C[CH]C#CCC#N + [H]      331
methoxycarbonyl  COC(=O)CC#CCC#N  COC(=O)[CH]C#CCC#N + [H]  360
cyclopropyl      N#CCC#CCC1CC1    N#CCC#C[CH]C1CC1 + [H]    362
H                CC#CCC#N         [CH2]C#CCC#N + [H]        384
bromo            N#CCC#CCBr       N#CCC#C[CH]Br + [H]       371
ethynyl          C#CCC#CCC#N      C#C[CH]C#CCC#N + [H]      339
chloromethyl     N#CCC#CCCCl      N#CCC#C[CH]CCl + [H]      376
hydroxy          N#CCC#CCO        N#CCC#C[CH]O + [H]        351
fluoro           N#CCC#CCF        N#CCC#C[CH]F + [H]        374
dimethylamino    CN(C)CC#CCC#N    CN(C)[CH]C#CCC#N + [H]    339